# Heats of reaction, computed (gas phase, 298.15 K, machine-learned potential, ±0.03 eV)

| reaction | type | ΔH (eV) | ΔG (eV) |
| --- | --- | --- | --- |
| O=C(O)c1cccc(CCc2ccccc2)c1 + C → CCc1cccc(C(=O)O)c1 + Cc1ccccc1 | exchange of groups with methane | 0.175 | 0.007 |
| O=C(O)c1cccc(CCc2ccccc2)c1 + ClCl → O=C(O)c1cccc(CC(Cl)c2ccccc2)c1 + Cl | chlorination of a saturated carbon | -1.294 | -1.261 |
| O=C(OO)c1cccc(C[N+](=O)[O-])c1 + 3 [H][H] → NCc1cccc(C(=O)OO)c1 + 2 O | reduction of the nitro group with hydrogen | -4.559 | -4.423 |
| O=C(OO)c1cccc(C[N+](=O)[O-])c1 + C → Cc1cccc(C[N+](=O)[O-])c1 + O=COO | exchange of groups with methane | 0.392 | 0.261 |
| O=CCc1cccc(C(=O)OO)c1 + CSC → O=CCc1cccc(C(=O)O)c1 + CS(C)=O | oxidation of dimethyl sulfide by the hydroperoxide | -2.100 | -2.101 |
| O=CCc1cccc(C(=O)OO)c1 + C → C=O + CCc1cccc(C(=O)OO)c1 | exchange of groups with methane | 0.400 | 0.353 |
| O=CCc1cccc(CCl)c1 + CO → COC(O)Cc1cccc(CCl)c1 | addition of methanol to the carbonyl group | -0.598 | -0.011 |
| O=CCc1cccc(CCl)c1 + C#N → N#CC(O)Cc1cccc(CCl)c1 | addition of hydrogen cyanide to the carbonyl group | -0.631 | -0.116 |
| O=Cc1cccc(CCCl)c1 + [H][H] → OCc1cccc(CCCl)c1 | hydrogenation of the C=O bond | -0.603 | -0.244 |
| O=Cc1cccc(CCCl)c1 + ClCl → O=Cc1cc(CCCl)ccc1Cl + Cl | chlorination of the aromatic ring | -1.186 | -1.146 |
| O=Cc1cccc(CCO)c1 + O → OCCc1cccc(C(O)O)c1 | hydration of the carbonyl group | -0.151 | 0.346 |
| O=Cc1cccc(CCO)c1 + CN → CN=Cc1cccc(CCO)c1 + O | imine formation with methylamine | -0.233 | -0.175 |
| O=Cc1cccc(CCc2ccccc2)c1 + C#N → N#CC(O)c1cccc(CCc2ccccc2)c1 | addition of hydrogen cyanide to the carbonyl group | -0.464 | 0.042 |
| O=Cc1cccc(CCc2ccccc2)c1 + O[N+](=O)[O-] → O=Cc1ccc([N+](=O)[O-])c(CCc2ccccc2)c1 + O | nitration of the aromatic ring with nitric acid | -1.169 | -1.097 |
| O=NOc1cccc(CC(F)(F)F)c1 + C → CCc1cccc(ON=O)c1 + FC(F)F | exchange of groups with methane | 0.376 | 0.281 |
| O=NOc1cccc(CC(F)(F)F)c1 + C → CC(F)(F)F + Cc1cccc(ON=O)c1 | exchange of groups with methane | 0.018 | -0.089 |
| O=NOc1cccc(CF)c1 + ClCl → O=NOc1cc(CF)ccc1Cl + Cl | chlorination of the aromatic ring | -1.172 | -1.152 |
| O=NOc1cccc(CF)c1 + O[N+](=O)[O-] → O=NOc1cc(CF)ccc1[N+](=O)[O-] + O | nitration of the aromatic ring with nitric acid | -1.075 | -1.013 |
| O=P(O)(O)Oc1cccc(CBr)c1 + O[N+](=O)[O-] → O=[N+]([O-])c1c(CBr)cccc1OP(=O)(O)O + O | nitration of the aromatic ring with nitric acid | -1.141 | -1.009 |
| O=P(O)(O)Oc1cccc(CBr)c1 + C → CBr + Cc1cccc(OP(=O)(O)O)c1 | exchange of groups with methane | 0.134 | 0.039 |
| O=S(=O)(O)Oc1cccc(CCO)c1 + ClCl → O=S(=O)(O)Oc1cccc(C(Cl)CO)c1 + Cl | chlorination of a saturated carbon | -1.300 | -1.259 |
| O=S(=O)(O)Oc1cccc(CCO)c1 + O[N+](=O)[O-] → O=[N+]([O-])c1ccc(OS(=O)(=O)O)cc1CCO + O | nitration of the aromatic ring with nitric acid | -1.271 | -1.122 |
| O=[N+]([O-])Cc1cccc([N+](=O)[O-])c1 + 3 [H][H] → NCc1cccc([N+](=O)[O-])c1 + 2 O | reduction of the nitro group with hydrogen | -4.572 | -4.437 |
| O=[N+]([O-])Cc1cccc([N+](=O)[O-])c1 + O[N+](=O)[O-] → O=[N+]([O-])Cc1cc([N+](=O)[O-])ccc1[N+](=O)[O-] + O | nitration of the aromatic ring with nitric acid | -1.063 | -0.978 |